# Conformers, computed (gas phase, atoms numbered as in the SMILES, hydrogens last, ±0.004 eV)

## CC(=O)N(C)C[Si](C)(C)C

conformer: shape | ΔE (eV)
1: C1-C2-N4-C5 -9°; C2-N4-C6-Si7 -55°; N4-C6-Si7-C8 -140° | 0.000
2: C1-C2-N4-C5 7°; C2-N4-C6-Si7 94°; N4-C6-Si7-C8 -60° | 0.003
3: C1-C2-N4-C5 179°; C2-N4-C6-Si7 96°; N4-C6-Si7-C8 -164° | 0.047

## C#CCC(=O)N(C)CBr

1: C2-C3-C4-O5 -114°; C3-C4-N6-C7 172°; C4-N6-C8-Br9 83° | 0.000
2: C2-C3-C4-O5 113°; C3-C4-N6-C7 -13°; C4-N6-C8-Br9 91° | 0.044
3: C2-C3-C4-O5 -111°; C3-C4-N6-C7 -12°; C4-N6-C8-Br9 92° | 0.053
4: C2-C3-C4-O5 112°; C3-C4-N6-C7 -180°; C4-N6-C8-Br9 99° | 0.076
5: C2-C3-C4-O5 -2°; C3-C4-N6-C7 171°; C4-N6-C8-Br9 81° | 0.091

## C1C[C@@H]2CCOC[C@@]23CCSCC[C@H]3C1

1: C4 on C3 equatorial; C7 on C8 axial; C9 on C8 equatorial; C13 on C14 axial; C2 on C3 axial; C9 on C8 axial; C14 on C8 equatorial | 0.000
2: differs in other angles | 0.105
3: differs in other angles | 0.147
4: differs in other angles | 0.210
5: differs in other angles | 0.239